Calculated bonds broken and formed (isolated molecules, 298.15 K, bond dissociation enthalpies in kJ/mol, machine-learned potential, ±2 kJ/mol):

CC(=O)Oc1ccc(CN)o1 + BrBr → NCBr + CC(=O)Oc1ccc(Br)o1; broken C-C in CC(=O)Oc1ccc(CN)o1 442.1, Br-Br in BrBr 192.5; formed C-Br in NCBr 285.1, C-Br in CC(=O)Oc1ccc(Br)o1 361.3; ΔH 634.6 - 646.4 = -11.8 kJ/mol

CC(=O)Oc1ccc(OS(=O)(=O)O)o1 + Br → O=S(=O)(O)Oc1ccc(Br)o1 + CC(=O)O; broken C-O in CC(=O)Oc1ccc(OS(=O)(=O)O)o1 445.7, Br-H in Br 364.7; formed C-Br in O=S(=O)(O)Oc1ccc(Br)o1 361.1, O-H in CC(=O)O 457.3; ΔH 810.4 - 818.4 = -8.0 kJ/mol